**Acidities, computed (isolated molecules, 298.15 K, machine-learned potential, ±0.5 kcal/mol)**

C#CCNC(=O)C(CC)CF

ion formed: atom | deprotonation enthalpy (kcal/mol)
C#CC[N-]C(=O)C(CC)CF: N | 347.8
C#CCNC(=O)[C-](CC)CF: C | 362.5
[C-]#CCNC(=O)C(CC)CF: C | 367.6

OCCC(Cc1ccccc1)=NO

[O-]N=C(CCO)Cc1ccccc1: O | 348.4
[O-]CCC(Cc1ccccc1)=NO: O | 364.8

O=C(O)CNc1cccc(S)c1

O=C([O-])CNc1cccc(S)c1: O | 330.6
O=C(O)CNc1cccc([S-])c1: S | 334.0
O=C(O)C[N-]c1cccc(S)c1: N | 340.4
O=C(O)[CH-]Nc1cccc(S)c1: C | 355.6

CC(C)(C)c1cc(C=O)n[nH]1

CC(C)(C)c1cc(C=O)n[n-]1: N | 338.3

COC1NC1(N)F

COC1[N-]C1(N)F: N | 362.8
COC1NC1([NH-])F: N | 372.3

ON=CC1CC(B(O)O)NCN1

[O-]B(O)C1CC(C=NO)NCN1: O | 352.5
[O-]N=CC1CC(B(O)O)NCN1: O | 355.6
ON=CC1CC(B(O)O)[N-]CN1: N | 369.4
ON=CC1CC(B(O)O)NC[N-]1: N | 370.6

C=Cc1ccc(N)s1

C=Cc1ccc([NH-])s1: N | 352.2